Proton affinities (computed, isolated molecules, 298.15 K, from a machine-learned potential, ±0.6 kcal/mol)

C=C(C1CC1)S(C)=O

{"ion_formed": "C=C(C1CC1)S(C)=[OH+]", "atom": "O", "proton_affinity_kcal_per_mol": 215.4}

CCC(=Nc1cccnc1)c1nnnn1C(C)C

{"ion_formed": "CCC(=Nc1ccc[nH+]c1)c1nnnn1C(C)C", "atom": "N", "proton_affinity_kcal_per_mol": 225.3}
{"ion_formed": "CCC(=[NH+]c1cccnc1)c1nnnn1C(C)C", "atom": "N", "proton_affinity_kcal_per_mol": 215.7}
{"ion_formed": "CCC(=Nc1cccnc1)c1[nH+]nnn1C(C)C", "atom": "N", "proton_affinity_kcal_per_mol": 215.6}
{"ion_formed": "CCC(=Nc1cccnc1)c1n[nH+]nn1C(C)C", "atom": "N", "proton_affinity_kcal_per_mol": 215.2}
{"ion_formed": "CCC(=Nc1cccnc1)c1nn[nH+]n1C(C)C", "atom": "N", "proton_affinity_kcal_per_mol": 202.5}